## Enthalpies of isomers of C16H14F3NO (calculated, isolated molecules, 298.15 K, machine-learned potential, ±0.04 eV)

| isomer | enthalpy above the lowest of these (eV) |
| --- | --- |
| CNCc1ccc(C(=O)c2ccccc2C(F)(F)F)cc1 | 0.000 |
| FC(F)(F)[C@]1(/C=C/c2cccc3ccncc23)CCOC1 | 0.347 |